**Tautomeric equilibria (computed, gas phase, 298.15 K, ±0.03 eV)**

tautomer A	tautomer B	ΔH (A to B) (eV)	ΔG (A to B) (eV)
COC(=O)CNC(=O)c1cccc(Cl)c1	COC(O)=CN=C(O)c1cccc(Cl)c1	1.446	1.485
COC(=O)CNC(=O)c1cccc(Cl)c1	COC(O)=CNC(=O)c1cccc(Cl)c1	0.978	1.011
COC(=O)CNC(=O)c1cccc(Cl)c1	COC(=O)CN=C(O)c1cccc(Cl)c1	0.530	0.576
COC(=O)CNC(=O)c1cccc(F)c1	COC(=O)CN=C(O)c1cccc(F)c1	0.538	0.588
COC(=O)CNC(=O)c1cccc(F)c1	COC(O)=CNC(=O)c1cccc(F)c1	0.979	1.016
COC(=O)CNC(=O)c1cccc(F)c1	COC(O)=CN=C(O)c1cccc(F)c1	1.442	1.448
COC(=O)CNC(=O)c1cccc(N)c1	COC(O)=CNC(=O)c1cccc(N)c1	0.957	0.995
COC(=O)CNC(=O)c1cccc(N)c1	COC(O)=CN=C(O)c1cccc(N)c1	1.453	1.489
COC(=O)CNC(=O)c1cccc(N)c1	COC(=O)CN=C(O)c1cccc(N)c1	0.571	0.619
COC(=O)CNC(=O)c1cccc(NC(C)=O)c1	C=C(O)Nc1cccc(C(=O)NCC(=O)OC)c1	1.113	1.150
COC(=O)CNC(=O)c1cccc(NC(C)=O)c1	C=C(O)Nc1cccc(C(=O)NC=C(O)OC)c1	2.024	2.087
COC(=O)CNC(=O)c1cccc(NC(C)=O)c1	COC(O)=CN=C(O)c1cccc(NC(C)=O)c1	1.455	1.489
COC(=O)CNC(=O)c1cccc(NC(C)=O)c1	C=C(O)Nc1cccc(C(O)=NCC(=O)OC)c1	1.617	1.689
COC(=O)CNC(=O)c1cccc(O)c1	COC(=O)CN=C(O)C1=CC(=O)CC=C1	1.342	1.357
COC(=O)CNC(=O)c1cccc(O)c1	COC(O)=CNC(=O)c1cccc(O)c1	0.969	1.007
COC(=O)CNC(=O)c1cccc(O)c1	COC(O)=CN=C(O)C1=CC(=O)CC=C1	2.201	2.202
COC(=O)CNC(=O)c1cccc(O)c1	COC(O)=CN=C(O)C1=CC(=O)C=CC1	2.127	2.113
COC(=O)CNC(=O)c1cccc(OC(C)=O)c1	C=C(O)Oc1cccc(C(O)=NC=C(O)OC)c1	2.549	2.613
COC(=O)CNC(=O)c1cccc(OC(C)=O)c1	C=C(O)Oc1cccc(C(=O)NC=C(O)OC)c1	2.047	2.101
COC(=O)CNC(=O)c1cccc(OC(C)=O)c1	COC(=O)CN=C(O)c1cccc(OC(C)=O)c1	0.543	0.588
COC(=O)CNC(=O)c1cccc(OC(C)=O)c1	COC(O)=CNC(=O)c1cccc(OC(C)=O)c1	0.950	0.983
COC(=O)CNC(=O)c1cccc(OC)c1	COC(O)=CNC(=O)c1cccc(OC)c1	0.965	1.003
COC(=O)CNC(=O)c1cccc(OC)c1	COC(=O)CN=C(O)c1cccc(OC)c1	0.562	0.612
COC(=O)CNC(=O)c1cccc(OC)c1	COC(O)=CN=C(O)c1cccc(OC)c1	1.467	1.509
COC(=O)CNC(=O)c1cccc(S(C)(=O)=O)c1	COC(=O)CN=C(O)c1cccc(S(C)(=O)=O)c1	0.512	0.560
COC(=O)CNC(=O)c1cccc(S(C)(=O)=O)c1	COC(O)=CNC(=O)c1cccc(S(C)(=O)=O)c1	0.989	1.022
COC(=O)CNC(=O)c1cccc(S(C)(=O)=O)c1	COC(O)=CN=C(O)c1cccc(S(C)(=O)=O)c1	1.404	1.440
COC(=O)CNC(=O)c1cccc(SC)c1	COC(O)=CNC(=O)c1cccc(SC)c1	0.967	1.002
COC(=O)CNC(=O)c1cccc(SC)c1	COC(O)=CN=C(O)c1cccc(SC)c1	1.442	1.483
COC(=O)CNC(=O)c1cccc(SC)c1	COC(=O)CN=C(O)c1cccc(SC)c1	0.554	0.602
COC(=O)c1cccc(C(=O)NCC(C)C)c1	COC(=O)c1cccc(C(O)=NCC(C)C)c1	0.598	0.600
COC(=O)c1cccc(C(=O)NCC2CC2)c1	COC(=O)c1cccc(C(O)=NCC2CC2)c1	0.600	0.610
COC(=O)c1cccc(C(=O)NCCN)c1	COC(=O)c1cccc(C(O)=NCCN)c1	0.445	0.487